Conformers (calculated, gas phase, atoms numbered as in the SMILES, hydrogens last, ±0.1 kcal/mol)

C[C@@H](c1nnn(C(F)(F)F)n1)[C@@H]1CC[C@@H](O)C1:

conformer: shape | relative energy (kcal/mol)
1: C1-C2-C3-N4 39°; N5-N6-C7-F8 17°; C1-C2-C12-C13 -70°; C14-C15-O16-H28 -61° | 0.00
2: C1-C2-C3-N4 60°; N5-N6-C7-F8 104°; C1-C2-C12-C13 -180°; C14-C15-O16-H28 176° | 0.13
3: C1-C2-C3-N4 60°; N5-N6-C7-F8 135°; C1-C2-C12-C13 -177°; C14-C15-O16-H28 177° | 0.13
4: C1-C2-C3-N4 -112°; N5-N6-C7-F8 132°; C1-C2-C12-C13 -179°; C14-C15-O16-H28 178° | 0.40
5: C1-C2-C3-N4 40°; N5-N6-C7-F8 -11°; C1-C2-C12-C13 -59°; C14-C15-O16-H28 177° | 0.60

C[C@@H](c1nnn(C(F)(F)F)n1)[C@@H]1CC[C@H](O)C1:

1: C1-C2-C3-N4 42°; N5-N6-C7-F8 -104°; C1-C2-C12-C13 -59°; C14-C15-O16-H28 56° | 0.00
2: C1-C2-C3-N4 -143°; N5-N6-C7-F8 -17°; C1-C2-C12-C13 -58°; C14-C15-O16-H28 62° | 0.39
3: C1-C2-C3-N4 59°; N5-N6-C7-F8 113°; C1-C2-C12-C13 -176°; C14-C15-O16-H28 62° | 0.95
4: C1-C2-C3-N4 108°; N5-N6-C7-F8 -15°; C1-C2-C12-C13 -55°; C14-C15-O16-H28 -74°; hydrogen bond O16-H···N4 2.05 Å | 1.08
5: C1-C2-C3-N4 63°; N5-N6-C7-F8 120°; C1-C2-C12-C13 -175°; C14-C15-O16-H28 -177° | 1.32

C[C@@H](c1nnn(C(F)(F)F)n1)[C@H]1CC[C@H](O)C1:

1: C1-C2-C3-N4 -147°; N5-N6-C7-F8 122°; C1-C2-C12-C13 179°; C14-C15-O16-H28 61° | 0.00
2: C1-C2-C3-N4 63°; N5-N6-C7-F8 8°; C1-C2-C12-C13 64°; C14-C15-O16-H28 -172° | 0.04
3: C1-C2-C3-N4 58°; N5-N6-C7-F8 110°; C1-C2-C12-C13 63°; C14-C15-O16-H28 -173° | 0.04
4: C1-C2-C3-N4 60°; N5-N6-C7-F8 126°; C1-C2-C12-C13 65°; C14-C15-O16-H28 63° | 0.27
5: C1-C2-C3-N4 -122°; N5-N6-C7-F8 133°; C1-C2-C12-C13 63°; C14-C15-O16-H28 -175° | 0.29

Cc1ccc([C@@H]2COC(=O)C2)cc1:

conformer: shape; relative energy (kcal/mol)
1: C4-C5-C6-C7 -121°; 0.00
2: C4-C5-C6-C7 38°; 0.40

CS(=O)(=O)[C@H]1C[C@@H](CCO)C1:

conformer: shape | relative energy (kcal/mol)
1: C1-S2-C5-C6 67°; C6-C7-C8-C9 65°; C7-C8-C9-O10 -64°; C8-C9-O10-H23 95°; hydrogen bond O10-H···O4 1.94 Å | 0.00
2: C1-S2-C5-C6 -172°; C6-C7-C8-C9 171°; C7-C8-C9-O10 61°; C8-C9-O10-H23 177° | 1.14
3: C1-S2-C5-C6 70°; C6-C7-C8-C9 174°; C7-C8-C9-O10 61°; C8-C9-O10-H23 68° | 1.50
4: C1-S2-C5-C6 69°; C6-C7-C8-C9 -73°; C7-C8-C9-O10 60°; C8-C9-O10-H23 68° | 1.61
5: C1-S2-C5-C6 68°; C6-C7-C8-C9 179°; C7-C8-C9-O10 -59°; C8-C9-O10-H23 -66° | 1.84

O=C(S)CC(=O)CCl:

1: O1-C2-S3-H9 -2°; O1-C2-C4-C5 -21°; C2-C4-C5-O6 129°; C4-C5-C7-Cl8 -34° | 0.00
2: O1-C2-S3-H9 -180°; O1-C2-C4-C5 5°; C2-C4-C5-O6 -121°; C4-C5-C7-Cl8 34° | 1.07